Calculated heats of reaction (isolated molecules, 298.15 K, from a machine-learned potential, ±0.03 eV)

reaction: type, reaction enthalpy (eV), ΔG (eV)
COc1ccc(C(N)Cl)s1 + Cl (hydrogen chloride) → COc1ccc(CN)s1 + ClCl (chlorine): reverse of the chlorination of a saturated carbon, 1.440, 1.404
COc1sccc1Cl + Cl (hydrogen chloride) → COc1cccs1 (2-methoxythiophene) + ClCl (chlorine): reverse of the chlorination of the aromatic ring, 1.120, 1.121